# Enthalpies of homolysis of OCCc1ccc(-c2ccc(C(F)(F)F)cc2)o1 (calculated, isolated molecules, 298.15 K, ±0.7 kcal/mol)

bond	radicals formed	enthalpy of homolysis (kcal/mol)
C-C	[CH2]O + [CH2]c1ccc(-c2ccc(C(F)(F)F)cc2)o1	70.6
C-H	OC[CH]c1ccc(-c2ccc(C(F)(F)F)cc2)o1 + hydrogen atom ([H])	85.2
C-O	hydroxyl radical ([OH]) + [CH2]Cc1ccc(-c2ccc(C(F)(F)F)cc2)o1	95.6
C-H	O[CH]Cc1ccc(-c2ccc(C(F)(F)F)cc2)o1 + hydrogen atom ([H])	95.7
O-H	[O]CCc1ccc(-c2ccc(C(F)(F)F)cc2)o1 + hydrogen atom ([H])	106.1
C-C	OCCc1ccc(-c2cc[c]cc2)o1 + F[C](F)F	110.9
C-H	OCCc1ccc(-c2[c]cc(C(F)(F)F)cc2)o1 + hydrogen atom ([H])	113.4
C-C	[CH2]CO + FC(F)(F)c1ccc(-c2cc[c]o2)cc1	113.8
C-H	OCCc1ccc(-c2c[c]c(C(F)(F)F)cc2)o1 + hydrogen atom ([H])	114.2
C-F	OCCc1ccc(-c2ccc([C](F)F)cc2)o1 + fluorine atom ([F])	117.4
C-H	OCCc1c[c]c(-c2ccc(C(F)(F)F)cc2)o1 + hydrogen atom ([H])	119.6
C-H	OCCc1[c]cc(-c2ccc(C(F)(F)F)cc2)o1 + hydrogen atom ([H])	120.3
C-C	OCCc1cc[c]o1 + FC(F)(F)c1cc[c]cc1	128.2